Isomers, computed (gas phase, 298.15 K, ±0.9 kJ/mol)

C13H11NO

isomer: enthalpy above the lowest of these (kJ/mol)
C(=N\c1ccccc1)/Oc1ccccc1: 0
C(=N/c1ccccc1)/Oc1ccccc1: 7

C6H11NO

C[C@@H]1NCC[C@H]1C=O: 0
C[C@@H]1NCC[C@@H]1C=O: 3